Distorted molecules, calculated forces (eV/Å, ±0.009) and positions (Å). Atoms in the order of the SMILES, hydrogens last

CC(C)c1nccc(-c2ccc(Cl)cc2)n1

Energy above the relaxed shape: 0.423 eV

{"atoms": ["C", "C", "C", "C", "N", "C", "C", "C", "C", "C", "C", "C", "Cl", "C", "C", "N", "H", "H", "H", "H", "H", "H", "H", "H", "H", "H", "H", "H", "H"],
 "forces": [[0.006, -0.012, -0.026], [-0.001, 0.003, -0.004], [0.01, -0.028, 0.008], [-0.024, -0.008, -0.051], [-0.004, 0.001, 0.004], [0.014, 0.008, 0.017], [0.014, 0.003, -0.013], [0.024, 0.031, -0.032], [0.392, 0.595, -0.085], [-0.113, -0.329, -0.985], [2.528, 3.683, -2.681], [-3.878, -5.479, 4.708], [0.204, 0.19, -0.846], [0.967, 1.416, -0.812], [-0.262, -0.32, 0.716], [0.006, 0.002, 0.059], [-0.002, 0.005, 0.019], [-0.001, 0.003, -0.001], [-0.003, 0.001, 0.003], [-0.001, 0.002, 0.01], [-0.004, 0.001, -0.007], [0.009, 0.008, -0.004], [-0.013, 0.011, 0.004], [-0.002, -0.001, 0.0], [-0.006, -0.009, -0.002], [-0.017, -0.022, -0.016], [0.043, 0.035, -0.118], [0.124, 0.217, 0.16], [-0.013, -0.006, -0.027]],
 "positions": [[-2.648, -0.698, -2.139], [-1.298, -1.375, -2.369], [-1.244, -2.729, -1.668], [-0.186, -0.48, -1.89], [0.653, 0.008, -2.81], [1.62, 0.806, -2.35], [1.757, 1.126, -1.011], [0.825, 0.579, -0.13], [0.855, 0.843, 1.325], [1.507, 1.959, 1.851], [1.527, 2.193, 3.219], [0.941, 1.37, 3.999], [0.908, 1.584, 5.773], [0.231, 0.182, 3.568], [0.213, -0.038, 2.198], [-0.14, -0.229, -0.579], [-2.801, -0.521, -1.075], [-3.454, -1.333, -2.504], [-2.703, 0.258, -2.659], [-1.141, -1.512, -3.438], [-1.357, -2.6, -0.592], [-2.05, -3.37, -2.025], [-0.297, -3.236, -1.855], [2.311, 1.196, -3.086], [2.567, 1.755, -0.674], [1.988, 2.67, 1.195], [2.022, 3.063, 3.626], [-0.258, -0.501, 4.245], [-0.298, -0.896, 1.789]]}

CP(C)C(=N)Cc1ccc(F)cc1

Energy above the relaxed shape: 0.432 eV

{"atoms": ["C", "P", "C", "C", "N", "C", "C", "C", "C", "C", "F", "C", "C", "H", "H", "H", "H", "H", "H", "H", "H", "H", "H", "H", "H", "H"],
 "forces": [[-0.262, -1.203, -1.458], [0.307, 0.363, 1.554], [-1.451, -1.143, -2.794], [-3.347, -0.993, -1.798], [2.494, 1.306, 0.978], [-0.613, 0.739, 0.503], [0.122, -0.42, -0.118], [0.102, 0.116, -0.999], [0.24, 0.674, 1.428], [0.305, -0.376, -0.519], [-0.509, -0.087, -0.267], [-1.244, -0.638, -1.548], [1.736, 0.615, 1.217], [0.107, 0.73, 0.026], [0.487, -0.17, 0.794], [-0.017, 0.147, 0.02], [0.09, 0.089, 0.182], [0.95, -0.087, -0.019], [-0.057, 1.311, 1.866], [0.282, -0.514, 0.488], [0.988, -0.342, -0.133], [-0.337, -0.103, -0.14], [-0.123, -0.034, 0.279], [0.238, -0.19, -0.218], [0.338, 0.042, 0.295], [-0.823, 0.171, 0.38]],
 "positions": [[0.131, -1.777, 0.489], [-0.444, -0.695, 1.798], [0.524, -1.422, 3.265], [0.615, 0.837, 1.52], [1.671, 1.124, 2.077], [-0.01, 1.824, 0.54], [-0.326, 1.234, -0.806], [0.727, 0.899, -1.65], [0.494, 0.308, -2.908], [-0.801, 0.02, -3.22], [-1.002, -0.583, -4.399], [-1.866, 0.305, -2.393], [-1.645, 0.92, -1.208], [-0.185, -2.827, 0.698], [-0.359, -1.503, -0.48], [1.213, -1.8, 0.347], [0.04, -2.38, 3.462], [1.526, -1.609, 2.961], [0.437, -0.793, 4.074], [1.976, 0.414, 2.713], [-0.975, 2.222, 0.963], [0.716, 2.647, 0.471], [1.752, 1.16, -1.412], [1.289, 0.12, -3.598], [-2.867, 0.068, -2.763], [-2.422, 1.149, -0.527]]}